Conformers of CC(=O)NCNc1cccc(S)c1, computed (isolated molecules, atoms numbered as in the SMILES, hydrogens last, ±0.4 kJ/mol):

conformer  shape                                                                                           relative energy (kJ/mol)
1          C1-C2-N4-C5 172°; C2-N4-C5-N6 -65°; N4-C5-N6-C7 -60°; C5-N6-C7-C8 155°; C10-C11-S12-H24 1°      0.00
2          C1-C2-N4-C5 -175°; C2-N4-C5-N6 117°; N4-C5-N6-C7 -84°; C5-N6-C7-C8 -169°; C10-C11-S12-H24 176°  5.11
3          C1-C2-N4-C5 176°; C2-N4-C5-N6 -120°; N4-C5-N6-C7 86°; C5-N6-C7-C8 -14°; C10-C11-S12-H24 7°      7.93
4          C1-C2-N4-C5 177°; C2-N4-C5-N6 -121°; N4-C5-N6-C7 85°; C5-N6-C7-C8 -13°; C10-C11-S12-H24 6°      8.12
5          C1-C2-N4-C5 -176°; C2-N4-C5-N6 122°; N4-C5-N6-C7 -82°; C5-N6-C7-C8 -170°; C10-C11-S12-H24 -7°   8.37